Distorted molecules: calculated positions (Å) and forces (eV/Å, ±0.009); atoms in the order of the SMILES, hydrogens last

CC(=O)OC[C@@H](N=O)C(F)F

Energy above the relaxed shape: 1.720 eV

atom  x (Å)   y (Å)   z (Å)   Fx (eV/Å)  Fy (eV/Å)  Fz (eV/Å)
C1    1.854   -0.446  -2.424  -3.515     -2.410     -1.606
C2    1.155   0.302   -1.363  0.100      -2.625     1.399
O3    0.565   1.317   -1.448  -0.504     1.637      -0.302
O4    1.148   -0.446  -0.147  -0.077     1.950      -1.840
C5    0.486   0.301   0.879   -0.126     -7.774     2.229
C6    -1.064  -0.006  0.867   2.876      3.393      -5.977
N7    -1.287  -1.361  0.758   -0.373     -4.091     1.382
O8    -1.523  -1.846  -0.332  0.327      1.198      0.302
C9    -1.696  0.592   2.003   -1.775     2.987      -0.551
F10   -3.020  0.441   1.826   -0.646     0.255      0.418
F11   -1.442  2.000   2.069   -0.147     -2.413     -0.059
H12   1.339   -1.530  -2.585  0.642      2.651      0.435
H13   1.844   0.061   -3.376  -0.050     0.238      -0.011
H14   2.781   -0.762  -2.179  3.187      -0.471     1.035
H15   0.955   -0.287  1.765   -1.038     1.400      -0.808
H16   0.727   1.256   0.936   0.696      4.348      -0.121
H17   -1.351  0.395   -0.190  -0.181     0.224      1.977
H18   -1.425  0.132   2.888   0.605      -0.497     2.095

C=C[C@@H]([SiH3])OC/C=C\Cl

Energy above the relaxed shape: 5.946 eV

atom  x (Å)   y (Å)   z (Å)   Fx (eV/Å)  Fy (eV/Å)  Fz (eV/Å)
C1    2.295   0.753   0.361   7.592      10.035     -3.896
C2    1.571   0.783   -0.630  -4.902     -9.570     6.512
C3    0.514   -0.293  -0.526  -3.718     4.688      -7.066
Si4   0.698   -1.561  -1.816  5.756      0.278      -0.729
O5    0.052   -0.792  0.563   2.897      -5.955     1.447
C6    -0.594  -0.073  1.394   -3.487     0.978      7.450
C7    -2.102  -0.049  1.046   3.815      1.920      0.861
C8    -2.693  1.068   0.703   -3.405     -0.748     -1.431
Cl9   -1.962  2.588   0.526   0.001      0.421      0.055
H10   3.099   1.540   0.386   -0.519     -0.826     0.293
H11   2.274   0.234   1.082   -0.718     -7.356     9.433
H12   1.506   1.284   -1.349  -0.296     7.640      -10.419
H13   -0.539  0.328   -0.987  2.264      -1.067     0.312
H14   1.267   -1.185  -3.185  -0.519     0.607      0.763
H15   1.959   -2.383  -1.376  -1.122     0.358      -0.057
H16   -0.265  -2.392  -2.145  -3.470     -2.472     -0.499
H17   -0.505  -0.658  2.606   -0.302     1.557      -3.423
H18   -0.135  0.891   1.601   -0.347     0.341      -0.265
H19   -2.569  -0.961  1.041   -1.264     -1.885     -0.027
H20   -3.779  0.921   0.338   1.742      1.053      0.687

C=CO[C@@H](C)/C=C\C=O

Energy above the relaxed shape: 0.528 eV

atom  x (Å)   y (Å)   z (Å)   Fx (eV/Å)  Fy (eV/Å)  Fz (eV/Å)
C1    2.242   0.040   -1.181  0.110      2.713      -1.361
C2    1.555   1.229   -1.288  2.566      -1.479     -1.106
O3    0.449   1.590   -0.664  -0.712     1.300      -0.376
C4    -0.147  0.699   0.214   -0.319     -1.719     0.960
C5    -1.152  1.482   1.046   -0.683     -0.289     -0.866
C6    -0.789  -0.468  -0.574  1.286      4.133      0.531
C7    -1.095  -1.638  -0.171  0.074      -4.052     3.828
C8    -0.720  -2.200  1.251   -0.398     1.327      -2.212
O9    -0.271  -1.505  2.129   -0.082     -0.377     0.197
H10   1.903   -0.725  -0.558  -0.278     -1.150     0.779
H11   3.183   -0.071  -1.762  -0.976     0.067      0.578
H12   1.934   2.021   -1.969  -0.441     -0.606     0.666
H13   0.607   0.295   0.894   0.054      -0.018     -0.063
H14   -1.942  1.844   0.361   0.351      0.099      0.456
H15   -0.658  2.311   1.540   -0.007     0.097      -0.012
H16   -1.627  0.835   1.783   0.175      0.007      -0.021
H17   -1.033  -0.190  -1.546  -0.381     0.474      -1.707
H18   -1.553  -2.372  -0.787  -0.378     -0.366     -0.619
H19   -0.874  -3.282  1.330   0.041      -0.161     0.350

OCC[C@@H]1C[C@H]1/C=C\c1ccco1

Energy above the relaxed shape: 1.819 eV

atom  x (Å)   y (Å)   z (Å)   Fx (eV/Å)  Fy (eV/Å)  Fz (eV/Å)
O1    1.890   0.481   1.205   0.488      0.004      2.015
C2    1.231   0.420   2.511   3.139      -1.314     -1.438
C3    0.393   -0.795  2.652   -1.767     0.634      0.730
C4    -0.915  -0.622  1.887   -0.226     0.207      -0.334
C5    -1.622  -1.796  1.413   -2.722     2.353      -1.917
C6    -1.002  -0.909  0.285   0.000      -0.553     3.402
C7    -1.841  -0.091  -0.522  -4.014     1.867      0.304
C8    -1.609  0.660   -1.618  7.454      -4.394     3.279
C9    -0.185  0.685   -2.178  -4.069     1.586      -2.181
C10   0.127   1.194   -3.397  2.632      0.681      -0.911
C11   1.651   1.134   -3.498  -3.361     0.833      -1.285
C12   2.008   0.600   -2.360  1.164      -2.128     3.539
O13   0.883   0.299   -1.553  2.386      -0.587     1.090
H14   1.223   0.533   0.554   -1.068     0.094      -1.123
H15   0.770   1.320   2.722   -1.631     1.766      0.178
H16   2.054   0.405   3.213   0.367      -0.281     0.130
H17   0.209   -0.919  3.759   -0.209     -0.089     -1.049
H18   0.854   -1.697  2.293   0.616      -0.221     -0.110
H19   -1.633  0.139   2.214   0.736      0.093      -0.042
H20   -1.249  -2.734  1.516   1.094      -2.550     0.398
H21   -2.740  -1.709  1.440   1.181      -0.388     -0.024
H22   -0.077  -1.229  -0.093  0.933      -0.488     -0.455
H23   -2.929  0.049   -0.108  1.933      -0.515     -0.699
H24   -2.263  1.158   -2.112  -4.162     3.097      -2.889
H25   -0.452  1.714   -4.149  -0.297     -0.372     0.341
H26   2.210   1.489   -4.342  0.249      -0.112     0.132
H27   2.911   0.219   -1.816  -0.846     0.779      -1.076

C#C[C@@H]1C[C@@H]1/C=C\O

Energy above the relaxed shape: 0.408 eV

atom  x (Å)   y (Å)   z (Å)   Fx (eV/Å)  Fy (eV/Å)  Fz (eV/Å)
C1    1.095   -2.446  1.413   -1.316     2.281      -0.066
C2    0.487   -1.396  1.404   0.583      -0.919     0.320
C3    -0.206  -0.150  1.484   -0.582     0.750      0.246
C4    -1.363  0.111   0.521   1.355      -0.403     -0.337
C5    -0.042  0.848   0.371   0.628      1.706      -0.718
C6    0.910   0.550   -0.809  -1.797     0.438      4.464
C7    0.500   0.655   -2.015  1.199      -0.409     -5.039
O8    -0.707  1.012   -2.481  -0.749     0.249      0.548
H9    1.631   -3.314  1.377   0.931      -1.605     -0.050
H10   -0.331  0.291   2.479   0.145      -0.391     -0.380
H11   -1.501  -0.679  -0.207  -0.339     0.070      0.140
H12   -2.205  0.640   0.900   -0.488     0.169      0.110
H13   -0.068  1.956   0.668   0.096      -1.804     -0.247
H14   1.886   0.272   -0.577  1.375      -0.423     0.195
H15   1.208   0.429   -2.875  -1.048     0.335      1.153
H16   -1.258  1.191   -1.704  0.008      -0.043     -0.340

[SiH3]c1cc(Oc2ccccc2)n[nH]1

Energy above the relaxed shape: 1.042 eV

atom  x (Å)   y (Å)   z (Å)   Fx (eV/Å)  Fy (eV/Å)  Fz (eV/Å)
Si1   -2.975  -2.994  2.230   0.022      -0.004     0.020
C2    -1.838  -1.894  1.260   0.002      0.002      -0.003
C3    -2.065  -1.007  0.221   -0.009     0.012      0.000
C4    -0.798  -0.479  -0.080  -0.009     -0.015     0.002
O5    -0.578  0.397   -1.086  0.026      0.009      0.005
C6    0.615   1.097   -1.129  -0.009     -0.017     -0.025
C7    1.220   1.204   -2.372  -0.046     -0.010     0.100
C8    2.372   1.971   -2.506  0.317      0.180      -0.189
C9    2.912   2.621   -1.404  3.409      2.266      -0.378
C10   2.293   2.503   -0.164  0.295      0.234      0.082
C11   1.139   1.744   -0.017  -0.033     -0.039     -0.076
N12   0.159   -0.975  0.687   -0.027     -0.010     0.003
N13   -0.501  -1.829  1.494   0.019      0.013      -0.007
H14   -2.136  -3.729  3.199   -0.006     0.007      -0.010
H15   -3.981  -2.197  2.952   -0.004     -0.002     -0.003
H16   -3.657  -3.948  1.339   -0.006     -0.003     -0.003
H17   -2.999  -0.771  -0.256  0.005      0.000      0.000
H18   0.781   0.690   -3.214  0.027      0.022      -0.003
H19   2.845   2.057   -3.475  -0.024     -0.012     0.030
H20   4.077   3.394   -1.539  -3.961     -2.632     0.460
H21   2.706   3.009   0.698   -0.014     -0.014     -0.006
H22   0.657   1.646   0.944   0.024      0.015      -0.002
H23   0.022   -2.334  2.184   -0.001     -0.002     0.001